# Calculated reaction thermochemistry (isolated molecules, 298.15 K, ±0.8 kcal/mol)

{"reaction": "N#Cc1ccc(CC=NO)cc1 + nitric acid, O[N+](=O)[O-] ⇌ N#Cc1ccc(CC=NO)c([N+](=O)[O-])c1 + water, O", "type": "nitration of the aromatic ring with nitric acid", "delta_h_kcal_per_mol": -25.8, "gibbs_energy_of_reaction_kcal_per_mol": -23.7, "log10_k": 17.4}
{"reaction": "N#Cc1ccc(CC=NO)cc1 + nitric acid, O[N+](=O)[O-] ⇌ N#Cc1ccc(CC=NO)cc1[N+](=O)[O-] + water, O", "type": "nitration of the aromatic ring with nitric acid", "delta_h_kcal_per_mol": -23.3, "gibbs_energy_of_reaction_kcal_per_mol": -21.4, "log10_k": 15.7}
{"reaction": "N#Cc1ccc(CC=NO)cc1 + chlorine, ClCl ⇌ N#Cc1ccc(CC=NO)cc1Cl + hydrogen chloride, Cl", "type": "chlorination of the aromatic ring", "delta_h_kcal_per_mol": -27.3, "gibbs_energy_of_reaction_kcal_per_mol": -26.6, "log10_k": 19.5}
{"reaction": "N#Cc1ccc(CC=NO)cc1 + methane, C ⇌ CC=NO + Cc1ccc(C#N)cc1", "type": "exchange of groups with methane", "delta_h_kcal_per_mol": 1.4, "gibbs_energy_of_reaction_kcal_per_mol": -1.3, "log10_k": 0.9}